Computed bond lengths and angles (gas phase, atoms numbered as in the SMILES, hydrogens last):

CNc1cnc([C@H]([C@@H](N)O)C(CO)(CO)B(O)O)s1

bond: length (Å)
C1-N2: 1.452
N2-C3: 1.386
C3:C4: 1.365
C4:N5: 1.378
N5:C6: 1.294
C6-C7: 1.504
C7-C8: 1.543
C8-N9: 1.435
C8-O10: 1.433
C7-C11: 1.557
C11-C12: 1.546
C12-O13: 1.417
C11-C14: 1.535
C14-O15: 1.441
C11-B16: 1.607
B16-O17: 1.367
B16-O18: 1.351
C6:S19: 1.756
S19:C3: 1.731
C1-H20: 1.089
C1-H21: 1.094
C1-H22: 1.086
N2-H23: 1.007
C4-H24: 1.077
C7-H25: 1.092
C8-H26: 1.096
N9-H27: 1.010
N9-H28: 1.011
O10-H29: 0.963
C12-H30: 1.093
C12-H31: 1.089
O13-H32: 0.962
C14-H33: 1.093
C14-H34: 1.088
O15-H35: 0.959
O17-H36: 0.960
O18-H37: 0.974

angle: value (degrees)
C1-N2-C3: 115.8
N2-C3-C4: 129.5
N2-C3-S19: 121.0
C4-C3-S19: 109.4
C3-C4-N5: 115.5
C4-N5-C6: 112.0
N5-C6-C7: 123.3
N5-C6-S19: 113.6
C7-C6-S19: 123.1
C6-C7-C8: 107.7
C6-C7-C11: 112.3
C8-C7-C11: 121.2
C7-C8-N9: 112.6
C7-C8-O10: 114.2

CP(C)c1ncn[nH]1

bond: length (Å)
C1-P2: 1.834
P2-C3: 1.834
P2-C4: 1.823
C4:N5: 1.328
N5:C6: 1.357
C6:N7: 1.323
N7:N8: 1.347
N8:C4: 1.348
C1-H9: 1.090
C1-H10: 1.088
C1-H11: 1.089
C3-H12: 1.089
C3-H13: 1.090
C3-H14: 1.089
C6-H15: 1.076
N8-H16: 1.005

angle: value (degrees)
C1-P2-C3: 99.5
C1-P2-C4: 98.1
C3-P2-C4: 98.1
P2-C4-N5: 128.7
P2-C4-N8: 122.6
N5-C4-N8: 108.7
C4-N5-C6: 103.1
N5-C6-N7: 115.2
C6-N7-N8: 101.6
N7-N8-C4: 111.3

C=Cc1nsnc1O[C@]12CCCCC[C@H]1CNC[C@H]2Br

bond: length (Å)
C1=C2: 1.338
C2-C3: 1.457
C3:N4: 1.322
N4:S5: 1.626
S5:N6: 1.638
N6:C7: 1.312
C7-O8: 1.336
O8-C9: 1.478
C9-C10: 1.538
C10-C11: 1.531
C11-C12: 1.528
C12-C13: 1.529
C13-C14: 1.526
C14-C15: 1.536
C15-C16: 1.537
C16-N17: 1.456
N17-C18: 1.449
C18-C19: 1.525
C19-Br20: 1.964
C7:C3: 1.446
C15-C9: 1.546
C19-C9: 1.543
C1-H21: 1.080
C1-H22: 1.078
C2-H23: 1.082
C10-H24: 1.093
C10-H25: 1.089
C11-H26: 1.091
C11-H27: 1.090
C12-H28: 1.093
C12-H29: 1.091
C13-H30: 1.092
C13-H31: 1.092
C14-H32: 1.093
C14-H33: 1.087
C15-H34: 1.096
C16-H35: 1.090
C16-H36: 1.090
N17-H37: 1.014
C18-H38: 1.088
C18-H39: 1.094
C19-H40: 1.085

angle: value (degrees)
C1-C2-C3: 126.5
C2-C3-N4: 119.4
C2-C3-C7: 128.9
N4-C3-C7: 111.7
C3-N4-S5: 108.3
N4-S5-N6: 98.7
S5-N6-C7: 106.9
N6-C7-O8: 125.8
N6-C7-C3: 114.4
O8-C7-C3: 119.9
C7-O8-C9: 123.0
O8-C9-C10: 107.7
O8-C9-C15: 100.0
O8-C9-C19: 104.2